Computed deprotonation enthalpies of C#Cc1cc(CO)nc(C=O)n1 (isolated molecules, 298.15 K, from a machine-learned potential, ±0.02 eV)

ion formed	atom	deprotonation enthalpy (eV)
[C-]#Cc1cc(CO)nc(C=O)n1	C	15.281
C#Cc1cc(C[O-])nc(C=O)n1	O	15.431